Reaction thermochemistry (computed, isolated molecules, 298.15 K, from a machine-learned potential, ±0.6 kcal/mol):

{"reaction": "NCc1nnsn1 + chlorine, ClCl ⇌ NC(Cl)c1nnsn1 + hydrogen chloride, Cl", "type": "chlorination of a saturated carbon", "reaction_enthalpy_kcal_per_mol": -32.2, "gibbs_energy_of_reaction_kcal_per_mol": -31.4}
{"reaction": "NCc1nsnc1CO + methane, C ⇌ methanol, CO + Cc1nsnc1CN", "type": "exchange of groups with methane", "reaction_enthalpy_kcal_per_mol": 6.3, "gibbs_energy_of_reaction_kcal_per_mol": 3.0}
{"reaction": "NCc1nsnc1CO + chlorine, ClCl ⇌ NCc1nsnc1C(O)Cl + hydrogen chloride, Cl", "type": "chlorination of a saturated carbon", "reaction_enthalpy_kcal_per_mol": -35.2, "gibbs_energy_of_reaction_kcal_per_mol": -34.2}
{"reaction": "NCc1nsnc1CO ⇌ NCc1nsnc1C=O + hydrogen, [H][H]", "type": "loss of hydrogen from the alcohol", "reaction_enthalpy_kcal_per_mol": 18.8, "gibbs_energy_of_reaction_kcal_per_mol": 9.8}
{"reaction": "NCc1nsnc1CO + methane, C ⇌ methylamine, CN + Cc1nsnc1CO", "type": "exchange of groups with methane", "reaction_enthalpy_kcal_per_mol": 5.7, "gibbs_energy_of_reaction_kcal_per_mol": 2.1}
{"reaction": "NCc1oncc1O + nitric acid, O[N+](=O)[O-] ⇌ NCc1onc([N+](=O)[O-])c1O + water, O", "type": "nitration of the aromatic ring with nitric acid", "reaction_enthalpy_kcal_per_mol": -21.8, "gibbs_energy_of_reaction_kcal_per_mol": -21.0}
{"reaction": "NCc1oncc1O + chlorine, ClCl ⇌ NCc1onc(Cl)c1O + hydrogen chloride, Cl", "type": "chlorination of the aromatic ring", "reaction_enthalpy_kcal_per_mol": -26.1, "gibbs_energy_of_reaction_kcal_per_mol": -25.6}
{"reaction": "NCc1oncc1O + chlorine, ClCl ⇌ NC(Cl)c1oncc1O + hydrogen chloride, Cl", "type": "chlorination of a saturated carbon", "reaction_enthalpy_kcal_per_mol": -30.6, "gibbs_energy_of_reaction_kcal_per_mol": -29.9}
{"reaction": "NCc1scnc1NO + nitric acid, O[N+](=O)[O-] ⇌ NCc1sc([N+](=O)[O-])nc1NO + water, O", "type": "nitration of the aromatic ring with nitric acid", "reaction_enthalpy_kcal_per_mol": -24.1, "gibbs_energy_of_reaction_kcal_per_mol": -22.9}
{"reaction": "NCc1scnc1NO + methane, C ⇌ methylamine, CN + Cc1scnc1NO", "type": "exchange of groups with methane", "reaction_enthalpy_kcal_per_mol": 6.7, "gibbs_energy_of_reaction_kcal_per_mol": 3.3}
{"reaction": "NCc1scnc1NO + chlorine, ClCl ⇌ NC(Cl)c1scnc1NO + hydrogen chloride, Cl", "type": "chlorination of a saturated carbon", "reaction_enthalpy_kcal_per_mol": -32.4, "gibbs_energy_of_reaction_kcal_per_mol": -31.8}
{"reaction": "NCc1scnc1NO + chlorine, ClCl ⇌ NCc1sc(Cl)nc1NO + hydrogen chloride, Cl", "type": "chlorination of the aromatic ring", "reaction_enthalpy_kcal_per_mol": -26.7, "gibbs_energy_of_reaction_kcal_per_mol": -26.3}
{"reaction": "NCn1cncn1 + chlorine, ClCl ⇌ NC(Cl)n1cncn1 + hydrogen chloride, Cl", "type": "chlorination of a saturated carbon", "reaction_enthalpy_kcal_per_mol": -29.3, "gibbs_energy_of_reaction_kcal_per_mol": -28.6}
{"reaction": "NCn1cncn1 + nitric acid, O[N+](=O)[O-] ⇌ NCn1ncnc1[N+](=O)[O-] + water, O", "type": "nitration of the aromatic ring with nitric acid", "reaction_enthalpy_kcal_per_mol": -21.9, "gibbs_energy_of_reaction_kcal_per_mol": -20.1}
{"reaction": "NCn1cncn1 + chlorine, ClCl ⇌ NCn1cnc(Cl)n1 + hydrogen chloride, Cl", "type": "chlorination of the aromatic ring", "reaction_enthalpy_kcal_per_mol": -27.0, "gibbs_energy_of_reaction_kcal_per_mol": -26.5}
{"reaction": "NCn1ncc(O)n1 + nitric acid, O[N+](=O)[O-] ⇌ NCn1nc(O)c([N+](=O)[O-])n1 + water, O", "type": "nitration of the aromatic ring with nitric acid", "reaction_enthalpy_kcal_per_mol": -27.0, "gibbs_energy_of_reaction_kcal_per_mol": -25.1}
{"reaction": "NCn1ncc(O)n1 + chlorine, ClCl ⇌ NCn1nc(O)c(Cl)n1 + hydrogen chloride, Cl", "type": "chlorination of the aromatic ring", "reaction_enthalpy_kcal_per_mol": -25.3, "gibbs_energy_of_reaction_kcal_per_mol": -24.8}
{"reaction": "NCn1ncc(O)n1 + chlorine, ClCl ⇌ NC(Cl)n1ncc(O)n1 + hydrogen chloride, Cl", "type": "chlorination of a saturated carbon", "reaction_enthalpy_kcal_per_mol": -29.1, "gibbs_energy_of_reaction_kcal_per_mol": -28.3}
{"reaction": "NCn1nccc1CO ⇌ NCn1nccc1C=O + hydrogen, [H][H]", "type": "loss of hydrogen from the alcohol", "reaction_enthalpy_kcal_per_mol": 14.6, "gibbs_energy_of_reaction_kcal_per_mol": 5.8}
{"reaction": "NCn1nccc1CO + chlorine, ClCl ⇌ NCn1nc(Cl)cc1CO + hydrogen chloride, Cl", "type": "chlorination of the aromatic ring", "reaction_enthalpy_kcal_per_mol": -27.8, "gibbs_energy_of_reaction_kcal_per_mol": -27.4}
{"reaction": "NCn1nccc1CO + chlorine, ClCl ⇌ NCn1ncc(Cl)c1CO + hydrogen chloride, Cl", "type": "chlorination of the aromatic ring", "reaction_enthalpy_kcal_per_mol": -26.5, "gibbs_energy_of_reaction_kcal_per_mol": -26.1}
{"reaction": "NCn1nccc1CO + chlorine, ClCl ⇌ NC(Cl)n1nccc1CO + hydrogen chloride, Cl", "type": "chlorination of a saturated carbon", "reaction_enthalpy_kcal_per_mol": -30.1, "gibbs_energy_of_reaction_kcal_per_mol": -30.0}
{"reaction": "NCn1nccc1N + nitric acid, O[N+](=O)[O-] ⇌ NCn1nc([N+](=O)[O-])cc1N + water, O", "type": "nitration of the aromatic ring with nitric acid", "reaction_enthalpy_kcal_per_mol": -28.5, "gibbs_energy_of_reaction_kcal_per_mol": -27.3}
{"reaction": "NCn1nccc1N + nitric acid, O[N+](=O)[O-] ⇌ NCn1ncc([N+](=O)[O-])c1N + water, O", "type": "nitration of the aromatic ring with nitric acid", "reaction_enthalpy_kcal_per_mol": -34.6, "gibbs_energy_of_reaction_kcal_per_mol": -32.8}
{"reaction": "NCn1nccc1N + chlorine, ClCl ⇌ NCn1nc(Cl)cc1N + hydrogen chloride, Cl", "type": "chlorination of the aromatic ring", "reaction_enthalpy_kcal_per_mol": -28.5, "gibbs_energy_of_reaction_kcal_per_mol": -28.1}
{"reaction": "NCn1nccc1N + chlorine, ClCl ⇌ Nc1ccnn1C(N)Cl + hydrogen chloride, Cl", "type": "chlorination of a saturated carbon", "reaction_enthalpy_kcal_per_mol": -29.9, "gibbs_energy_of_reaction_kcal_per_mol": -30.1}